Computed bonds broken and formed (isolated molecules, 298.15 K, bond dissociation enthalpies in kJ/mol, from a machine-learned potential, ±2 kJ/mol):

CC(=O)NCCCCCBr + hydrogen fluoride, F → FCCCBr + CCNC(C)=O: ΔH 51 kJ/mol
  broken: C-C in CC(=O)NCCCCCBr 382, F-H in hydrogen fluoride, F 570
  formed: C-F in FCCCBr 474, C-H in CCNC(C)=O 427